## Proton affinities (computed, gas phase, 298.15 K, ±0.02 eV)

### COc1nc(N(C(=O)c2ncc(C=O)o2)C(C)(C)CC#N)c(O)[nH]1

ion formed	atom	proton affinity (eV)
COc1[nH]c(O)c(N(C(=O)c2ncc(C=O)o2)C(C)(C)CC#N)[nH+]1	N	9.902
COc1nc(N(C(=O)c2[nH+]cc(C=O)o2)C(C)(C)CC#N)c(O)[nH]1	N	9.589
COc1nc(N(C(=[OH+])c2ncc(C=O)o2)C(C)(C)CC#N)c(O)[nH]1	O	9.329
COc1nc(N(C(=O)c2ncc(C=[OH+])o2)C(C)(C)CC#N)c(O)[nH]1	O	8.816
COc1nc(N(C(=O)c2ncc(C=O)o2)C(C)(C)CC#[NH+])c(O)[nH]1	N	8.582

### COc1nc(N)ns1

ion formed	atom	proton affinity (eV)
COc1nc(N)[nH+]s1	N	9.478
COc1[nH+]c(N)ns1	N	9.258
COc1nc([NH3+])ns1	N	8.787
C[OH+]c1nc(N)ns1	O	7.374

### COc1nc(O)cc(C)c1P(C)C

ion formed	atom	proton affinity (eV)
COc1nc(O)cc(C)c1[PH+](C)C	P	10.285
COc1[nH+]c(O)cc(C)c1P(C)C	N	9.563
COc1nc([OH2+])cc(C)c1P(C)C	O	7.840

### COc1nc(S(N)(=O)=O)c(NN)cc1C(F)F

ion formed	atom	proton affinity (eV)
COc1[nH+]c(S(N)(=O)=O)c(NN)cc1C(F)F	N	9.551
COc1nc(S(N)(=O)=O)c(N[NH3+])cc1C(F)F	N	9.446
COc1nc(S(N)(=O)=O)c([NH2+]N)cc1C(F)F	N	9.286
C[OH+]c1nc(S(N)(=O)=O)c(NN)cc1C(F)F	O	8.237

### COc1nc(SC#Cc2ccccc2)cnc1NC(Cl)CO

ion formed	atom	proton affinity (eV)
COc1nc(SC#Cc2ccccc2)c[nH+]c1NC(Cl)CO	N	9.730
COc1[nH+]c(SC#Cc2ccccc2)cnc1NC(Cl)CO	N	9.516
COc1nc(SC#Cc2ccccc2)cnc1[NH2+]C(Cl)CO	N	9.178
COc1nc([SH+]C#Cc2ccccc2)cnc1NC(Cl)CO	S	8.465

### COc1nc[nH]n1

ion formed	atom	proton affinity (eV)
COc1n[nH]c[nH+]1	N	9.449
COc1nc[nH][nH+]1	N	9.140
C[OH+]c1nc[nH]n1	O	7.830

### COc1ncc(C(C)C)c(C#N)n1

ion formed	atom	proton affinity (eV)
COc1nc(C#N)c(C(C)C)c[nH+]1	N	9.300
COc1ncc(C(C)C)c(C#N)[nH+]1	N	9.219
COc1ncc(C(C)C)c(C#[NH+])n1	N	8.217
C[OH+]c1ncc(C(C)C)c(C#N)n1	O	7.850

### COc1ncc(C(F)(F)F)nn1

ion formed	atom	proton affinity (eV)
COc1ncc(C(F)(F)F)n[nH+]1	N	9.008
COc1ncc(C(F)(F)F)[nH+]n1	N	8.739
COc1nnc(C(F)(F)F)c[nH+]1	N	8.579
C[OH+]c1ncc(C(F)(F)F)nn1	O	7.360

### COc1ncc(CSC)nc1B(O)O

ion formed	atom	proton affinity (eV)
COc1ncc(CSC)[nH+]c1B(O)O	N	9.813
COc1ncc(C[SH+]C)nc1B(O)O	S	8.978
COc1[nH+]cc(CSC)nc1B(O)O	N	8.973
C[OH+]c1ncc(CSC)nc1B(O)O	O	8.475
COc1ncc(CSC)nc1B(O)[OH2+]	O	8.432

### COc1ncc(Cl)c(S(=O)(=O)c2ccc3ccccc3c2)n1

ion formed	atom	proton affinity (eV)
COc1ncc(Cl)c(S(=O)(=O)c2ccc3ccccc3c2)[nH+]1	N	9.500
COc1nc(S(=O)(=O)c2ccc3ccccc3c2)c(Cl)c[nH+]1	N	9.277
COc1ncc(Cl)c(S(=O)(=[OH+])c2ccc3ccccc3c2)n1	O	8.960
C[OH+]c1ncc(Cl)c(S(=O)(=O)c2ccc3ccccc3c2)n1	O	7.862

### COc1ncc(Cl)nn1

ion formed	atom	proton affinity (eV)
COc1ncc(Cl)n[nH+]1	N	9.191
COc1ncc(Cl)[nH+]n1	N	8.927
COc1nnc(Cl)c[nH+]1	N	8.685
C[OH+]c1ncc(Cl)nn1	O	7.529

### COc1ncc(F)nn1

ion formed	atom	proton affinity (eV)
COc1ncc(F)n[nH+]1	N	9.105
COc1ncc(F)[nH+]n1	N	8.713
COc1nnc(F)c[nH+]1	N	8.591
C[OH+]c1ncc(F)nn1	O	7.485